A relaxed molecule: calculated positions (Å); atoms in the order of the SMILES, hydrogens last

Cc1ccc([C@H]2[C@@H]3[C@@H](c4ccccc4)[C@H]23)cc1:

{"atoms": ["C", "C", "C", "C", "C", "C", "C", "C", "C", "C", "C", "C", "C", "C", "C", "C", "C", "H", "H", "H", "H", "H", "H", "H", "H", "H", "H", "H", "H", "H", "H", "H", "H"],
 "positions": [[4.633, 2.84, -2.21], [3.274, 2.381, -1.766], [2.133, 3.119, -2.075], [0.872, 2.686, -1.684], [0.71, 1.5, -0.971], [-0.65, 1.064, -0.56], [-0.955, -0.401, -0.523], [-2.083, -0.383, 0.461], [-2.379, -1.621, 1.228], [-1.368, -2.49, 1.643], [-1.673, -3.642, 2.357], [-2.995, -3.945, 2.669], [-4.008, -3.085, 2.261], [-3.7, -1.934, 1.546], [-0.814, 0.356, 0.749], [1.85, 0.758, -0.66], [3.11, 1.195, -1.052], [5.415, 2.41, -1.587], [4.715, 3.925, -2.159], [4.828, 2.544, -3.241], [2.232, 4.048, -2.623], [0.0, 3.279, -1.932], [-1.448, 1.736, -0.871], [-0.388, -1.232, -0.903], [-2.962, 0.207, 0.208], [-0.336, -2.265, 1.406], [-0.878, -4.304, 2.67], [-3.23, -4.841, 3.225], [-5.038, -3.311, 2.5], [-4.491, -1.266, 1.231], [-0.113, 0.233, 1.557], [1.756, -0.164, -0.101], [3.981, 0.605, -0.794]]}